Enthalpies of isomers (computed, isolated molecules, 298.15 K)

C14H10N2O2 (±1.2 kJ/mol):

{"isomer": "C#Cc1cncc2cc(C(C)=O)cc(/C=N/O)c12", "enthalpy_above_the_lowest_of_these_kj_per_mol": 0.0}
{"isomer": "C#Cc1cncc2cc(C(C)=O)cc(/C=N\\O)c12", "enthalpy_above_the_lowest_of_these_kj_per_mol": 7.6}

C8H4F6N2O (±1.1 kJ/mol):

{"isomer": "O/N=C/c1cc(C(F)(F)F)ncc1C(F)(F)F", "enthalpy_above_the_lowest_of_these_kj_per_mol": 0.0}
{"isomer": "O/N=C\\c1cc(C(F)(F)F)ncc1C(F)(F)F", "enthalpy_above_the_lowest_of_these_kj_per_mol": 12.5}

C15H18N2O3 (±4 kJ/mol):

{"isomer": "COc1cc(OC(=O)c2ncc[nH]2)ccc1C(C)(C)C", "enthalpy_above_the_lowest_of_these_kj_per_mol": 0.0}
{"isomer": "COCC(C)(C)c1cnc2cccc(COC=O)c2n1", "enthalpy_above_the_lowest_of_these_kj_per_mol": 12.5}
{"isomer": "O=CCOc1ncccc1[C@H](CCO)Cc1ccc[nH]1", "enthalpy_above_the_lowest_of_these_kj_per_mol": 50.7}
{"isomer": "O[C@H]1CCN[C@H]1NO[C@@H](O)c1ccc2ccccc2c1", "enthalpy_above_the_lowest_of_these_kj_per_mol": 127.8}
{"isomer": "COC(=O)[C@]1(N)CO[C@]1(C#Cc1ccccn1)C(C)C", "enthalpy_above_the_lowest_of_these_kj_per_mol": 221.4}
{"isomer": "C#C[C@H]1CN[C@]2(C(C)=O)C[C@@H](C#C)[C@H](C)C[C@]12[N+](=O)[O-]", "enthalpy_above_the_lowest_of_these_kj_per_mol": 562.8}

C4H7N3O3 (±1.9 kJ/mol):

{"isomer": "CC(=O)NC(=O)NC(N)=O", "enthalpy_above_the_lowest_of_these_kj_per_mol": 0.0}
{"isomer": "N/C=N\\OC(=O)CC(N)=O", "enthalpy_above_the_lowest_of_these_kj_per_mol": 264.9}
{"isomer": "CC(=O)NC(=N)C[N+](=O)[O-]", "enthalpy_above_the_lowest_of_these_kj_per_mol": 440.4}
{"isomer": "OC[C@H](NO)c1nnco1", "enthalpy_above_the_lowest_of_these_kj_per_mol": 470.2}
{"isomer": "NC(=O)C/N=C/C[N+](=O)[O-]", "enthalpy_above_the_lowest_of_these_kj_per_mol": 481.9}
{"isomer": "OCCN(O)c1nnco1", "enthalpy_above_the_lowest_of_these_kj_per_mol": 491.6}
{"isomer": "C=C(C)NC(=O)N[N+](=O)[O-]", "enthalpy_above_the_lowest_of_these_kj_per_mol": 511.5}
{"isomer": "NCN(O)c1cc(O)on1", "enthalpy_above_the_lowest_of_these_kj_per_mol": 516.5}
{"isomer": "N#C[C@](N)(CO)C[N+](=O)[O-]", "enthalpy_above_the_lowest_of_these_kj_per_mol": 521.5}
{"isomer": "N#C[C@](N)(CCO)[N+](=O)[O-]", "enthalpy_above_the_lowest_of_these_kj_per_mol": 524.6}
{"isomer": "CCOCOc1nnon1", "enthalpy_above_the_lowest_of_these_kj_per_mol": 543.4}
{"isomer": "COCc1nc(NO)no1", "enthalpy_above_the_lowest_of_these_kj_per_mol": 546.4}

C13H9N5OS (±1.3 kJ/mol):

{"isomer": "N#Cc1cc(/N=C/c2ccc(C(N)=O)nn2)ccc1S", "enthalpy_above_the_lowest_of_these_kj_per_mol": 0.0}
{"isomer": "N#Cc1cc(/N=C\\c2ccc(C(N)=O)nn2)ccc1S", "enthalpy_above_the_lowest_of_these_kj_per_mol": 24.4}

C5H5NO2S (±1.7 kJ/mol):

{"isomer": "COC(=O)c1cncs1", "enthalpy_above_the_lowest_of_these_kj_per_mol": 0.0}
{"isomer": "CC(=O)Oc1cncs1", "enthalpy_above_the_lowest_of_these_kj_per_mol": 24.0}
{"isomer": "Cc1ccc([N+](=O)[O-])s1", "enthalpy_above_the_lowest_of_these_kj_per_mol": 275.7}

C5H11NO (±0.7 kJ/mol):

{"isomer": "CC/C(CO)=N\\C", "enthalpy_above_the_lowest_of_these_kj_per_mol": 0.0}
{"isomer": "CC/C(CO)=N/C", "enthalpy_above_the_lowest_of_these_kj_per_mol": 23.5}

C17H16N4O2 (±4 kJ/mol):

{"isomer": "CC(=O)Nc1c(O)cccc1CNc1ncnc2ccccc12", "enthalpy_above_the_lowest_of_these_kj_per_mol": 0.0}
{"isomer": "O=C(OC1CCCCC1)c1ncc2c(cnc3cnccc32)n1", "enthalpy_above_the_lowest_of_these_kj_per_mol": 84.3}
{"isomer": "C[C@H](C(=O)Nc1ccc(/C=N/O)cc1)n1cnc2ccccc21", "enthalpy_above_the_lowest_of_these_kj_per_mol": 196.0}
{"isomer": "Oc1ccc2c(c1)CC[C@H](/N=N/c1cccc3n[nH]cc13)CO2", "enthalpy_above_the_lowest_of_these_kj_per_mol": 311.9}
{"isomer": "C=C[C@H](Oc1cc2cnccc2c2nnncc12)[C@H]1CCCO1", "enthalpy_above_the_lowest_of_these_kj_per_mol": 394.3}